Isomers (computed, isolated molecules, 298.15 K)

**C4H8FNO2 (±0.016 eV)**

| isomer | relative enthalpy (eV) |
| --- | --- |
| CC(C)(F)C[N+](=O)[O-] | 2.753 |
| CC(=O)O[C@H](F)CN | 0.000 |

**C11H20N2 (±0.01 eV)**

| isomer | relative enthalpy (eV) |
| --- | --- |
| C1C[C@H]2CCC[C@@]23NCNC[C@@H]3C1 | 0.822 |
| C1C[C@H]2CCC[C@@]23NCNC[C@H]3C1 | 0.024 |
| C1C[C@H]2CCC[C@]23NCNC[C@H]3C1 | 0.014 |
| C1C[C@H]2CCC[C@]23NCNC[C@@H]3C1 | 0.000 |

**C5H5NOS (±0.008 eV)**

| isomer | relative enthalpy (eV) |
| --- | --- |
| O/N=C\c1ccsc1 | 0.035 |
| O/N=C/c1ccsc1 | 0.000 |

**C6H10ClF (±0.016 eV)**

| isomer | relative enthalpy (eV) |
| --- | --- |
| F[C@H](Cl)CCC1CC1 | 0.398 |
| FCC[C@H](Cl)C1CC1 | 0.391 |
| F[C@H](CCCl)C1CC1 | 0.334 |
| F[C@H](Cl)CC1CCC1 | 0.316 |
| C=C(C)[C@H](Cl)CCF | 0.051 |
| C=C(C)CC[C@H](F)Cl | 0.000 |

**C8H14ClFN2O2S (±0.011 eV)**

| isomer | relative enthalpy (eV) |
| --- | --- |
| CN[C@H]1N[C@H](S)[C@@H](C(=O)OC)C[C@]1(F)Cl | 0.101 |
| CN[C@H]1N[C@@H](S)[C@H](C(=O)OC)C[C@]1(F)Cl | 0.044 |
| CN[C@H]1N[C@@H](S)[C@H](C(=O)OC)C[C@@]1(F)Cl | 0.040 |
| CN[C@H]1N[C@H](S)[C@@H](C(=O)OC)C[C@@]1(F)Cl | 0.000 |

**C13H22O2 (±0.011 eV)**

| isomer | relative enthalpy (eV) |
| --- | --- |
| CC(=O)C[C@H](C)[C@@]12CCCC[C@H]1CCO2 | 0.293 |
| CC(=O)C[C@H](C)[C@]12CCCC[C@@H]1CCO2 | 0.285 |
| CC(=O)C[C@H](C)[C@@]12CCCC[C@@H]1CCO2 | 0.007 |
| CC(=O)C[C@H](C)[C@]12CCCC[C@H]1CCO2 | 0.000 |